Calculated effects of one substituent (gas phase, 298.15 K, machine-learned potential, ±0.6 kcal/mol)

Bond dissociation enthalpy

substituent: molecule; product; bond dissociation enthalpy (kcal/mol)
- methylthio: CSCOC(=O)OCOc1ccccc1; CS[CH]OC(=O)OCOc1ccccc1 + [H]; 94.4
- amino: NCOC(=O)OCOc1ccccc1; N[CH]OC(=O)OCOc1ccccc1 + [H]; 97.9
- isopropyl: CC(C)COC(=O)OCOc1ccccc1; CC(C)[CH]OC(=O)OCOc1ccccc1 + [H]; 99.1
- carboxymethyl: O=C(O)CCOC(=O)OCOc1ccccc1; O=C(O)C[CH]OC(=O)OCOc1ccccc1 + [H]; 99.5
- H: COC(=O)OCOc1ccccc1; [CH2]OC(=O)OCOc1ccccc1 + [H]; 100.1

Hydrolysis of the C(=O)-N bond with O

substituent: molecule; product; reaction enthalpy (kcal/mol)
- chloro: NC(C=O)C(=O)NCCl; NC(C=O)C(=O)O + NCCl; 4.5
- trifluoromethoxy: NC(C=O)C(=O)NCOC(F)(F)F; NC(C=O)C(=O)O + NCOC(F)(F)F; 4.5
- methoxycarbonyl: COC(=O)CNC(=O)C(N)C=O; COC(=O)CN + NC(C=O)C(=O)O; 8.2
- phenyl: NC(C=O)C(=O)NCc1ccccc1; NC(C=O)C(=O)O + NCc1ccccc1; 9.7
- methyl: CCNC(=O)C(N)C=O; CCN + NC(C=O)C(=O)O; 9.8

Proton affinity

substituent: molecule; product; proton affinity (kcal/mol)
- formyl: CCc1ccc2ccc(C=O)cc2n1; CCc1ccc2ccc(C=O)cc2[nH+]1; 226.9
- methoxycarbonyl: CCc1ccc2ccc(C(=O)OC)cc2n1; CCc1ccc2ccc(C(=O)OC)cc2[nH+]1; 231.3
- vinyl: C=Cc1ccc2ccc(CC)nc2c1; C=Cc1ccc2ccc(CC)[nH+]c2c1; 233.7
- acetoxy: CCc1ccc2ccc(OC(C)=O)cc2n1; CCc1ccc2ccc(OC(C)=O)cc2[nH+]1; 233.8
- tert-butyl: CCc1ccc2ccc(C(C)(C)C)cc2n1; CCc1ccc2ccc(C(C)(C)C)cc2[nH+]1; 236.3